Length of the N:N bond by substituent (calculated, gas phase)

{"substituent": "mercapto", "molecule": "NC(=O)c1cc(S)n[nH]1", "length_of_the_n_n_bond_angstrom": 1.340}
{"substituent": "carboxy", "molecule": "NC(=O)c1cc(C(=O)O)n[nH]1", "length_of_the_n_n_bond_angstrom": 1.326}
{"substituent": "isopropyl", "molecule": "CC(C)c1cc(C(N)=O)[nH]n1", "length_of_the_n_n_bond_angstrom": 1.337}
{"substituent": "H", "molecule": "NC(=O)c1ccn[nH]1", "length_of_the_n_n_bond_angstrom": 1.333}
{"substituent": "benzyl", "molecule": "NC(=O)c1cc(Cc2ccccc2)n[nH]1", "length_of_the_n_n_bond_angstrom": 1.337}
{"substituent": "methylthio", "molecule": "CSc1cc(C(N)=O)[nH]n1", "length_of_the_n_n_bond_angstrom": 1.341}
{"substituent": "methyl", "molecule": "Cc1cc(C(N)=O)[nH]n1", "length_of_the_n_n_bond_angstrom": 1.336}
{"substituent": "methylsulfonyl", "molecule": "CS(=O)(=O)c1cc(C(N)=O)[nH]n1", "length_of_the_n_n_bond_angstrom": 1.329}
{"substituent": "carboxymethyl", "molecule": "NC(=O)c1cc(CC(=O)O)n[nH]1", "length_of_the_n_n_bond_angstrom": 1.334}
{"substituent": "methoxycarbonyl", "molecule": "COC(=O)c1cc(C(N)=O)[nH]n1", "length_of_the_n_n_bond_angstrom": 1.326}
{"substituent": "dimethylamino", "molecule": "CN(C)c1cc(C(N)=O)[nH]n1", "length_of_the_n_n_bond_angstrom": 1.343}
{"substituent": "methoxy", "molecule": "COc1cc(C(N)=O)[nH]n1", "length_of_the_n_n_bond_angstrom": 1.345}

{"substituent": "methoxy", "molecule": "COc1cc(C=O)[nH]n1", "length_of_the_n_n_bond_angstrom": 1.344}
{"substituent": "4-methylphenyl", "molecule": "Cc1ccc(-c2cc(C=O)[nH]n2)cc1", "length_of_the_n_n_bond_angstrom": 1.332}
{"substituent": "aminomethyl", "molecule": "NCc1cc(C=O)[nH]n1", "length_of_the_n_n_bond_angstrom": 1.335}
{"substituent": "hydroxymethyl", "molecule": "O=Cc1cc(CO)n[nH]1", "length_of_the_n_n_bond_angstrom": 1.334}
{"substituent": "carbamoyl", "molecule": "NC(=O)c1cc(C=O)[nH]n1", "length_of_the_n_n_bond_angstrom": 1.328}
{"substituent": "methylsulfonyl", "molecule": "CS(=O)(=O)c1cc(C=O)[nH]n1", "length_of_the_n_n_bond_angstrom": 1.327}
{"substituent": "benzyl", "molecule": "O=Cc1cc(Cc2ccccc2)n[nH]1", "length_of_the_n_n_bond_angstrom": 1.336}
{"substituent": "tert-butyl", "molecule": "CC(C)(C)c1cc(C=O)[nH]n1", "length_of_the_n_n_bond_angstrom": 1.333}
{"substituent": "chloro", "molecule": "O=Cc1cc(Cl)n[nH]1", "length_of_the_n_n_bond_angstrom": 1.335}
{"substituent": "fluoro", "molecule": "O=Cc1cc(F)n[nH]1", "length_of_the_n_n_bond_angstrom": 1.339}
{"substituent": "amino", "molecule": "Nc1cc(C=O)[nH]n1", "length_of_the_n_n_bond_angstrom": 1.343}
{"substituent": "trifluoromethyl", "molecule": "O=Cc1cc(C(F)(F)F)n[nH]1", "length_of_the_n_n_bond_angstrom": 1.327}